## Conformers of NC#C[C@H]1[C@H]([N+](=O)[O-])CO[C@@H]2OCCC[C@@]21NO, calculated (isolated molecules, atoms numbered as in the SMILES, hydrogens last, from a machine-learned potential, ±0.4 kJ/mol)

conformer	shape	relative energy (kJ/mol)
1	C4-C5-N6-O7 128°; C15-C16-N17-O18 50°; C16-N17-O18-H33 128°	0.0
2	C4-C5-N6-O7 -59°; C15-C16-N17-O18 -179°; C16-N17-O18-H33 111°	5.1
3	C4-C5-N6-O7 121°; C15-C16-N17-O18 -179°; C16-N17-O18-H33 109°	5.3
4	C4-C5-N6-O7 -53°; C15-C16-N17-O18 -176°; C16-N17-O18-H33 -133°	11.9